Computed geometry of C[C@H]([C@@H]1[C@H](S)NC[C@@H]1Sc1cnncn1)[C@H](C#N)B(O)O, C11H16BN5O2S2 (gas phase, Å, at the energy minimum)

Rotational constants (GHz): 0.449, 0.147, 0.137

37
C11H16BN5O2S2
C -0.369 -2.004 -0.258
C 0.568 -1.134 0.572
C 1.021 0.081 -0.231
C 1.972 1.080 0.446
S 1.550 1.254 2.240
N 1.791 2.327 -0.272
C 0.745 2.185 -1.292
C -0.068 0.986 -0.820
S -1.332 1.444 0.406
C -2.649 1.844 -0.666
C -3.873 2.243 -0.083
N -4.918 2.566 -0.812
N -4.809 2.514 -2.153
C -3.647 2.138 -2.653
N -2.534 1.796 -1.980
C 1.788 -1.951 1.067
C 2.628 -2.363 -0.054
N 3.265 -2.645 -0.978
B 1.371 -3.165 2.005
O 0.403 -2.896 2.924
O 2.011 -4.352 1.855
H -1.261 -1.450 -0.548
H -0.697 -2.873 0.313
H 0.129 -2.357 -1.162
H 0.038 -0.804 1.467
H 1.566 -0.292 -1.107
H 3.004 0.737 0.399
H 2.205 2.411 2.375
H 2.658 2.681 -0.643
H 0.144 3.089 -1.369
H 1.155 1.956 -2.281
H -0.600 0.517 -1.641
H -3.996 2.296 0.990
H -3.589 2.105 -3.732
H 2.400 -1.298 1.701
H 0.176 -3.617 3.513
H 1.758 -5.047 2.464